Calculated enthalpies of isomers (gas phase, 298.15 K, ±0.2 kcal/mol):

C6H8ClNO2

| isomer | relative enthalpy (kcal/mol) |
| --- | --- |
| CC(=O)CCC(=O)/N=C\Cl | 0.2 |
| CC(=O)CCC(=O)/N=C/Cl | 0.0 |

C5H9NO2S

| isomer | relative enthalpy (kcal/mol) |
| --- | --- |
| C#CC[C@@](N)(O)[S@](C)=O | 1.0 |
| C#CC[C@@](N)(O)[S@@](C)=O | 0.0 |

C11H24F2N4O2Si

| isomer | relative enthalpy (kcal/mol) |
| --- | --- |
| COC(=O)[C@@H]1CN[C@](NN)([Si](C)(C)C)[C@@H](C(N)(F)F)C1 | 3.7 |
| COC(=O)[C@@H]1CN[C@@](NN)([Si](C)(C)C)[C@H](C(N)(F)F)C1 | 1.0 |
| COC(=O)[C@@H]1CN[C@@](NN)([Si](C)(C)C)[C@@H](C(N)(F)F)C1 | 0.4 |
| COC(=O)[C@@H]1CN[C@](NN)([Si](C)(C)C)[C@H](C(N)(F)F)C1 | 0.0 |

C10H17NO

| isomer | relative enthalpy (kcal/mol) |
| --- | --- |
| C1CN[C@@]23OCC[C@H]2CC[C@@H]3C1 | 37.1 |
| C1CN[C@@]23OCC[C@H]2CC[C@H]3C1 | 11.5 |
| C1CN[C@@]23OCC[C@@H]2CC[C@@H]3C1 | 0.2 |
| C1CN[C@@]23OCC[C@@H]2CC[C@H]3C1 | 0.0 |

C10H12S2

| isomer | relative enthalpy (kcal/mol) |
| --- | --- |
| CS/C=C/c1cccc(SC)c1 | 0.3 |
| CS/C=C\c1cccc(SC)c1 | 0.0 |

C7H6O3

| isomer | relative enthalpy (kcal/mol) |
| --- | --- |
| C#C/C=C/[C@@H](C=O)C(=O)O | 1.1 |
| C#C/C=C\[C@@H](C=O)C(=O)O | 0.0 |